Tautomeric equilibria (calculated, gas phase, 298.15 K, ±3 kJ/mol)

tautomer A: tautomer B; ΔH (A to B) (kJ/mol); ΔG (A to B) (kJ/mol); B at equilibrium (%)
CSC(CC(C)(C)C)C(=O)NCC(C)=O: C=C(O)CNC(=O)C(CC(C)(C)C)SC; 41.9; 49.1; <1
CSC(CC(C)(C)C)C(=O)NCC(C)=O: CSC(CC(C)(C)C)C(O)=NC=C(C)O; 84.8; 89.2; <1
CSC(CC(C)(C)C)C(=O)NCC(C)=O: CSC(CC(C)(C)C)=C(O)NC=C(C)O; 118.7; 122.4; <1
CSC(CC(C)(C)C)C(=O)NCC(C)=O: CSC(CC(C)(C)C)C(O)=NCC(C)=O; 68.6; 72.8; <1